Bonds broken and formed (calculated, isolated molecules, 298.15 K, bond dissociation enthalpies in kcal/mol, from a machine-learned potential, ±0.5 kcal/mol)

C=C(O)CC#N + S → C=C(O)CS + C#N; broken C-C in C=C(O)CC#N 107.6, S-H in S 90.9; formed C-S in C=C(O)CS 62.9, C-H in C#N 126.3; ΔH 198.5 - 189.2 = 9.3 kcal/mol

CP(C)C1C(=O)NC1S + CCl → CP(C)C + O=C1NC(S)C1Cl; broken P-C in CP(C)C1C(=O)NC1S 75.0, C-Cl in CCl 83.6; formed P-C in CP(C)C 74.2, C-Cl in O=C1NC(S)C1Cl 81.0; ΔH 158.6 - 155.2 = 3.4 kcal/mol